## Proton affinities (calculated, gas phase, 298.15 K, machine-learned potential, ±3 kJ/mol)

### C#CC1NC(Oc2cccc3c2CN(C)CC3)CCC1C(N)=O

{"ion_formed": "C#CC1NC(Oc2cccc3c2C[NH+](C)CC3)CCC1C(N)=O", "atom": "N", "proton_affinity_kj_per_mol": 1012}
{"ion_formed": "C#CC1NC(Oc2cccc3c2CN(C)CC3)CCC1C(N)=[OH+]", "atom": "O", "proton_affinity_kj_per_mol": 925}

### C#CC1NC1(Br)NC(NC(C)=O)C(=O)C(N)=O

{"ion_formed": "C#CC1[NH2+]C1(Br)NC(NC(C)=O)C(=O)C(N)=O", "atom": "N", "proton_affinity_kj_per_mol": 956}
{"ion_formed": "C#CC1NC1(Br)NC(NC(C)=[OH+])C(=O)C(N)=O", "atom": "O", "proton_affinity_kj_per_mol": 942}
{"ion_formed": "C#CC1NC1(Br)[NH2+]C(NC(C)=O)C(=O)C(N)=O", "atom": "N", "proton_affinity_kj_per_mol": 927}
{"ion_formed": "C#CC1NC1(Br)NC(NC(C)=O)C(=O)C(N)=[OH+]", "atom": "O", "proton_affinity_kj_per_mol": 909}

### C#CC1NCC(C(Oc2ccc(N)cc2F)[Si](C)(C)C)O1

{"ion_formed": "C#CC1[NH2+]CC(C(Oc2ccc(N)cc2F)[Si](C)(C)C)O1", "atom": "N", "proton_affinity_kj_per_mol": 967}
{"ion_formed": "C#CC1NCC(C(Oc2ccc([NH3+])cc2F)[Si](C)(C)C)O1", "atom": "N", "proton_affinity_kj_per_mol": 895}
{"ion_formed": "C#CC1NCC(C(Oc2ccc(N)cc2F)[Si](C)(C)C)[OH+]1", "atom": "O", "proton_affinity_kj_per_mol": 879}

### C#CC1NCC(N)(O)S1

{"ion_formed": "C#CC1[NH2+]CC(N)(O)S1", "atom": "N", "proton_affinity_kj_per_mol": 906}
{"ion_formed": "C#CC1NCC([NH3+])(O)S1", "atom": "N", "proton_affinity_kj_per_mol": 905}